## Reaction enthalpies from bond strengths (calculated, gas phase, 298.15 K, bond dissociation enthalpies in kJ/mol, from a machine-learned potential, ±1.8 kJ/mol)

COC1=CC1 + F -> FC1=CC1 + CO: ΔH 52.8 kJ/mol
  broken: C-O in COC1=CC1 409.4, F-H in F 570.3
  formed: C-F in FC1=CC1 488.8, O-H in CO 438.1